**Computed geometry and vibrations (isolated molecules, Å, at the energy minimum)**

C#CC/C=C\O[C@@H](C=C)OC(F)(F)F, C9H9F3O2

23
C#CC/C=C\O[C@@H](C=C)OC(F)(F)F
O 0.53 0.15 -0.18
C 1.98 -2.51 -0.50
C -2.25 4.29 -1.24
F 2.05 -1.81 -1.64
F 3.19 -2.45 0.07
C -1.63 3.29 -1.50
C 0.48 -0.61 2.11
H -0.92 1.89 -2.88
C -1.51 0.86 -1.11
O 1.01 -2.07 0.32
H -2.79 5.18 -1.02
C -0.91 2.05 -1.80
H -1.28 -0.85 0.12
C 1.11 -0.72 0.75
F 1.72 -3.77 -0.80
C 0.09 -1.64 2.85
H -2.57 0.69 -1.23
H 0.14 2.15 -1.51
C -0.82 0.01 -0.36
H 0.36 0.41 2.45
H -0.35 -1.48 3.82
H 0.21 -2.65 2.51
H 2.16 -0.43 0.78

Vibrational wavenumbers, cm⁻¹: 8, 21, 28, 52, 83, 97, 154, 168, 196, 214, 242, 320, 347, 408, 433, 465, 516, 532, 555, 603, 643, 645, 649, 653, 699, 743, 788, 900, 920, 933, 941, 972, 976, 1010, 1024, 1034, 1100, 1120, 1170, 1212, 1234, 1269, 1280, 1306, 1323, 1329, 1393, 1419, 1438, 1456, 1479, 1700, 1730, 2177, 3042, 3104, 3105, 3165, 3185, 3196, 3216, 3262, 3465
Zero-point energy: 104.1 kcal/mol
Entropy at 298.15 K (vibrations below 60 cm^-1 counted as 60): 507.8 J/(mol K)
Rotational constants (GHz): 1.214, 0.323, 0.280

C#Cc1cc2ccccc2cn1, C11H7N

19
C#Cc1cc2ccccc2cn1
C -1.57 0.06 0.97
H 1.05 1.68 -3.34
C -0.90 0.51 -0.20
C 1.28 -2.76 3.48
H -2.53 1.70 -0.97
H 1.69 -3.41 4.21
H -2.59 0.38 1.14
N -1.05 -0.74 1.87
C 0.79 -2.03 2.65
H -1.28 2.44 -2.97
C 0.24 -1.16 1.66
C -1.51 1.37 -1.14
C 0.51 1.34 -2.46
C -0.82 1.78 -2.25
H 2.14 0.18 -1.72
C 0.43 0.08 -0.40
C 1.13 0.51 -1.56
H 2.00 -1.14 0.46
C 0.99 -0.78 0.57

Vibrational wavenumbers, cm⁻¹: 80, 130, 178, 215, 340, 362, 410, 433, 479, 500, 548, 558, 626, 635, 664, 698, 706, 763, 792, 798, 868, 898, 905, 953, 963, 982, 1004, 1036, 1141, 1155, 1182, 1219, 1286, 1298, 1345, 1373, 1419, 1466, 1480, 1530, 1619, 1623, 1673, 2170, 3149, 3180, 3184, 3197, 3198, 3209, 3463
Zero-point energy: 90.2 kcal/mol
Entropy at 298.15 K (vibrations below 60 cm^-1 counted as 60): 388.0 J/(mol K)
Rotational constants (GHz): 2.824, 0.616, 0.505

CC(C)(C)C[C@@H](N)CCc1ccccc1, C14H23N

38
CC(C)(C)C[C@@H](N)CCc1ccccc1
H 0.49 -1.96 -2.86
C 1.22 1.86 1.57
C -1.50 -3.31 -1.61
H -0.20 0.31 -0.08
H -2.75 0.33 1.32
C 0.40 -1.73 -1.80
C -1.05 -1.87 -1.35
H 1.54 3.90 -1.13
C 3.53 2.02 0.86
C -1.93 -0.93 -2.17
H 1.05 -2.41 -1.25
H 4.57 1.75 1.00
H -2.55 -3.44 -1.32
H -0.71 1.91 2.49
H 0.78 -0.71 -1.65
H -2.55 0.70 -0.25
C -1.16 -1.60 0.16
C 1.83 3.23 -0.34
H 0.63 -0.79 1.98
C 3.17 2.88 -0.17
H -0.95 -0.56 2.72
H 0.56 1.19 3.48
H -0.46 -2.27 0.66
H 3.92 3.28 -0.84
N -2.09 0.70 0.65
H 2.85 0.85 2.53
H -0.90 -4.01 -1.03
H -2.16 -1.89 0.50
H -1.40 -3.56 -2.66
C 0.87 2.72 0.53
H -1.60 0.11 -2.07
H -1.87 -1.19 -3.22
C 2.56 1.52 1.72
C -0.25 -0.13 2.00
H -0.18 2.99 0.40
H -2.97 -0.99 -1.86
C 0.17 1.26 2.46
C -0.90 -0.16 0.62

Vibrational wavenumbers, cm⁻¹: 23, 30, 40, 71, 90, 153, 181, 222, 229, 239, 262, 272, 298, 328, 339, 358, 380, 393, 412, 414, 445, 488, 512, 531, 593, 629, 713, 756, 763, 778, 828, 863, 876, 877, 928, 934, 949, 951, 959, 962, 984, 990, 1004, 1018, 1029, 1045, 1048, 1052, 1088, 1101, 1127, 1155, 1172, 1198, 1202, 1217, 1235, 1242, 1284, 1296, 1324, 1334, 1337, 1359, 1371, 1378, 1397, 1400, 1406, 1421, 1431, 1474, 1482, 1486, 1488, 1492, 1494, 1496, 1514, 1516, 1527, 1532, 1631, 1653, 1658, 3000, 3008, 3018, 3021, 3027, 3044, 3048, 3054, 3068, 3094, 3096, 3097, 3100, 3102, 3106, 3110, 3163, 3173, 3184, 3192, 3205, 3486, 3584
Zero-point energy: 216.1 kcal/mol
Entropy at 298.15 K (vibrations below 60 cm^-1 counted as 60): 526.5 J/(mol K)
Rotational constants (GHz): 0.942, 0.325, 0.296

O=C(O)C[C@@H]1O[C@@H]1B(O)O, C4H7BO5

17
O=C(O)C[C@@H]1O[C@@H]1B(O)O
H 0.72 0.13 -1.08
C -0.79 -1.04 0.89
O -0.02 -0.00 1.56
H 0.14 -3.80 -0.79
O 1.74 2.42 -0.70
O 1.46 -2.01 0.20
H -1.68 0.95 0.69
C 0.58 2.17 -0.56
H -1.66 -1.36 1.46
C -0.81 0.36 0.43
O -0.49 -3.19 -0.41
H 1.72 -1.23 0.71
H 0.17 3.91 -0.02
H -0.78 0.92 -1.61
O -0.33 3.09 -0.16
B 0.10 -2.13 0.19
C -0.07 0.83 -0.79

Vibrational wavenumbers, cm⁻¹: 35, 38, 71, 123, 150, 204, 364, 373, 411, 450, 517, 563, 579, 618, 676, 686, 701, 783, 818, 888, 915, 968, 1014, 1030, 1054, 1114, 1144, 1201, 1253, 1269, 1304, 1320, 1383, 1425, 1459, 1477, 1486, 1827, 3065, 3136, 3143, 3158, 3772, 3802, 3856
Zero-point energy: 79.5 kcal/mol
Entropy at 298.15 K (vibrations below 60 cm^-1 counted as 60): 418.1 J/(mol K)
Rotational constants (GHz): 2.750, 0.713, 0.656

O=C(O)C[C@@H]1O[C@H]1B(O)O, C4H7BO5

17
O=C(O)C[C@@H]1O[C@H]1B(O)O
O -1.80 1.20 -3.03
C -1.71 0.81 -1.90
O -2.48 1.29 -0.90
B 1.58 -0.69 1.75
C 1.18 -0.44 0.25
H 0.02 -0.36 -2.17
H -1.33 -1.20 -1.40
H -3.06 1.95 -1.30
O 2.01 -1.92 2.13
H 1.19 1.13 2.20
O 1.45 0.32 2.65
O 0.86 0.96 -0.03
H -0.90 0.09 0.74
C -0.77 -0.26 -1.43
H 1.73 -0.92 -0.56
H 2.22 -1.96 3.07
C -0.19 -0.00 -0.07

Vibrational wavenumbers, cm⁻¹: 31, 50, 76, 105, 137, 218, 292, 366, 411, 474, 523, 541, 575, 613, 672, 678, 699, 777, 848, 888, 906, 977, 1026, 1050, 1060, 1115, 1152, 1202, 1239, 1257, 1305, 1321, 1380, 1415, 1453, 1462, 1501, 1828, 3055, 3134, 3142, 3151, 3771, 3799, 3856
Zero-point energy: 79.4 kcal/mol
Entropy at 298.15 K (vibrations below 60 cm^-1 counted as 60): 421.1 J/(mol K)
Rotational constants (GHz): 3.706, 0.563, 0.536

CC#C[C@@H](C=O)CC1CCC1, C10H14O

25
CC#C[C@@H](C=O)CC1CCC1
H 0.05 0.83 -2.04
H 0.51 3.05 1.87
H -1.55 -2.80 2.76
C 0.39 -1.02 -1.04
H 1.88 1.85 -0.59
C -0.54 -2.56 0.94
C 1.33 1.72 0.34
C -0.10 1.19 0.06
C 0.69 3.05 0.80
H 1.19 3.98 0.52
H 1.95 1.18 1.05
H 0.69 -2.86 -2.25
H -1.55 2.89 0.46
C 0.30 -1.83 -2.33
H -0.49 0.70 0.96
H 1.46 -0.85 -0.88
H -0.26 -3.96 2.48
H -1.39 0.15 -1.31
H -0.56 3.04 -1.00
C -1.06 -3.40 2.01
C -0.58 2.66 0.02
C -0.10 -1.85 0.06
H -1.79 -4.12 1.62
C -0.32 0.33 -1.15
O -0.14 -1.41 -3.36

Vibrational wavenumbers, cm⁻¹: 10, 38, 58, 61, 108, 116, 162, 171, 227, 287, 306, 366, 411, 463, 532, 590, 650, 727, 782, 797, 856, 906, 924, 939, 962, 988, 1004, 1057, 1057, 1068, 1093, 1132, 1163, 1183, 1204, 1221, 1254, 1260, 1268, 1269, 1284, 1301, 1331, 1356, 1406, 1415, 1420, 1482, 1487, 1491, 1492, 1493, 1518, 1783, 2314, 2942, 2989, 3042, 3044, 3050, 3051, 3057, 3069, 3093, 3108, 3115, 3124, 3125, 3132
Zero-point energy: 134.6 kcal/mol
Entropy at 298.15 K (vibrations below 60 cm^-1 counted as 60): 471.3 J/(mol K)
Rotational constants (GHz): 1.216, 0.668, 0.476